## Computed geometry (gas phase, Å, at the energy minimum)

58
C20H36N2
H -0.717 -0.529 -2.099
H 3.616 -2.411 1.920
H -3.273 4.515 0.406
H -2.990 2.942 -3.521
C 2.662 1.532 -1.084
C -3.076 2.601 -2.490
C 0.037 -2.285 0.102
H -2.159 -2.387 -1.648
H 1.203 -0.801 2.655
C 0.605 -2.553 1.492
H -0.836 -2.918 -0.051
C 3.783 0.914 -0.255
H -1.680 3.905 -1.453
H 2.276 2.413 -0.562
H -3.831 0.985 -0.391
H -4.127 2.331 -2.349
H 0.727 1.072 -1.880
C 1.655 -1.490 1.935
H 1.936 -4.108 0.802
H -2.653 0.482 0.817
H -2.940 -1.569 -0.300
H -3.199 -1.002 -1.958
C -2.759 3.759 -1.540
C -0.327 -0.803 -0.004
H -3.176 4.671 -1.973
C -3.376 3.588 -0.159
H 2.533 -1.414 0.012
H 2.937 -4.446 3.043
C 3.253 0.297 1.037
H 0.602 -4.729 1.776
C -2.462 -1.413 -1.270
C 2.782 -2.296 2.618
C 2.129 -0.688 0.732
H 4.066 -0.201 1.569
C 1.501 0.562 -1.307
H 4.546 1.663 -0.036
H 0.755 0.944 0.645
C 1.304 -3.901 1.672
C 0.971 0.056 0.038
H 1.835 -0.287 -1.913
H -1.464 1.476 -3.004
H 1.559 -3.643 3.794
N -2.741 2.531 0.616
C -1.276 -0.456 -1.161
C -1.770 1.001 -1.063
H -0.233 -2.514 2.196
H -4.454 3.405 -0.298
H -3.159 2.509 1.536
H 4.270 0.129 -0.841
N -2.261 1.393 -2.387
H 3.173 -1.808 3.509
H -0.934 1.632 -0.744
C -2.834 1.201 0.018
H 3.052 1.878 -2.042
H -0.873 -0.579 0.921
C 2.182 -3.675 2.897
H 2.871 1.081 1.699
H 0.761 -2.557 -0.673

Structure: C[C@H]([C@H]1C[C@H]2CCC[C@H]2[C@@H]2CCCC[C@H]21)[C@@H]1CNCCCN1

58
C20H36N2
C 0.994 0.318 0.654
C 0.010 1.852 -1.749
H -0.221 1.990 1.326
C -2.117 1.115 -0.621
H -3.161 -3.393 -0.018
H -0.928 1.967 -3.675
H 6.178 0.120 1.341
H -0.345 -2.448 -0.052
N 2.871 -0.027 2.210
C -2.923 1.825 -1.711
H -1.065 0.080 -2.126
H -2.915 -2.483 1.464
C -3.195 -2.393 0.412
H 5.403 -0.846 2.583
C -4.589 -1.732 0.286
H -1.907 1.870 0.141
H -2.738 3.512 -3.049
H -0.236 3.490 -3.141
C 5.260 -0.425 1.582
H 1.637 1.029 0.124
H -3.135 1.124 -2.526
H -4.979 0.440 0.268
H -0.802 -1.415 1.283
C 2.653 -1.576 0.224
C -0.781 0.652 -1.233
H -2.022 3.757 -1.465
C -2.157 3.022 -2.265
C -0.790 2.612 -2.802
N 3.840 -2.311 0.632
H -2.730 0.055 1.147
H -0.552 0.486 2.179
H -5.099 -1.725 1.249
H 0.738 -0.777 -1.145
H 0.927 1.383 2.521
H 5.911 -2.260 0.674
C 1.956 -0.709 1.297
C -4.332 -0.292 -0.215
C 0.239 1.091 1.731
H 1.362 -1.376 1.929
H 0.963 1.518 -2.168
H 3.714 -2.734 1.543
H -5.230 -2.277 -0.406
H 5.148 -1.145 -0.438
H 3.116 -0.636 2.977
C -2.845 -0.061 0.061
H 2.946 -0.946 -0.620
H 3.857 0.929 0.646
C 0.073 -0.332 -0.400
H 0.246 2.525 -0.919
H -2.291 -1.574 -1.354
H 1.926 -2.291 -0.164
C 5.083 -1.556 0.573
C 4.086 0.546 1.643
H -3.886 2.151 -1.315
C -2.234 -1.421 -0.270
H 4.373 1.411 2.244
H -4.520 -0.233 -1.287
C -0.789 -1.479 0.191

Structure: C[C@H]([C@H]1C[C@H]2CCC[C@@H]2[C@@H]2CCCC[C@H]21)[C@H]1CNCCCN1

54
C16H30N2O5S
C 0.717 2.881 -0.327
H 0.298 4.112 1.199
O -0.578 2.835 -0.915
C 3.534 -1.497 -2.246
H -1.063 0.690 3.702
C 0.174 -1.494 -0.465
C 2.627 -1.690 -1.020
H 1.239 -1.411 1.376
C -2.261 0.889 1.922
C 2.626 -0.971 -3.370
C 1.563 -3.367 0.539
C -0.107 2.206 1.793
H 1.792 -3.889 1.467
H -2.420 2.100 -0.760
O 2.468 -2.042 -4.304
C 2.862 -2.940 -0.171
H -5.189 2.137 2.938
H -0.937 0.523 -1.913
S -4.014 0.857 1.557
H -2.059 2.956 1.383
H 0.427 1.256 1.771
H -2.040 -0.162 -0.712
C 0.671 -2.162 0.822
H 1.016 -4.076 -0.086
C -1.445 1.859 -0.342
H 2.716 -0.804 -0.381
H 1.219 1.920 -0.455
H 4.357 -0.814 -2.043
H -0.182 2.530 2.829
H -0.181 -2.438 1.445
O -4.597 -0.194 2.331
O -4.202 0.905 0.139
H -2.343 1.901 3.837
H 3.215 -3.753 -0.809
H 3.962 -2.443 -2.577
C 1.297 -0.633 -2.689
C -2.093 0.918 3.440
H 1.251 3.657 -0.869
H -0.779 -1.939 -0.773
H -4.958 2.862 1.442
H 1.356 0.365 -2.248
C -1.516 2.023 1.195
H 0.467 -0.645 -3.397
N -4.552 2.290 2.169
C -1.145 0.455 -0.842
N 0.693 3.187 1.072
H 1.020 -2.650 -2.053
H 1.896 -1.735 -5.011
C 1.206 -1.678 -1.584
H 3.646 -2.751 0.564
O -0.058 -0.125 -0.140
H -1.922 -0.079 1.545
H -2.734 0.174 3.905
H 3.055 -0.106 -3.880

Structure: C[C@H]([C@H]1CNCO[C@H]1CO[C@@H]1CCC[C@H]2C[C@@H](O)C[C@@H]21)S(N)(=O)=O

54
C16H30N2O5S
C -1.114 2.696 -2.724
N -2.262 -1.415 -1.965
O 2.648 1.573 3.578
H 1.768 -0.956 -0.810
H -1.952 2.393 -3.348
C -0.052 1.602 -2.721
H -2.230 0.088 3.113
H 1.235 -0.597 -2.999
C 1.452 0.800 3.645
C 0.973 -1.605 -1.184
H 1.467 -2.535 1.075
H 1.428 0.009 0.934
C 1.724 -0.555 2.972
C 0.877 -0.553 1.693
N 1.859 3.509 -2.720
H -2.140 0.012 -3.469
H -1.477 2.881 -1.715
O -0.004 -1.822 -0.178
H 1.416 -2.560 -1.485
H -0.737 -3.602 1.467
O -0.301 -1.814 -3.286
H 0.715 2.147 2.148
C -1.723 -1.825 2.230
H -2.221 -1.607 1.282
H 1.181 0.659 4.695
H 2.790 3.372 -3.085
H 2.788 -0.660 2.772
H -0.713 3.623 -3.129
C -1.968 -0.055 -2.393
C 0.289 1.433 2.856
O 2.425 1.224 -1.938
H 0.298 1.407 -3.737
H -0.904 -0.748 3.896
H -2.084 -2.623 -3.661
H 1.429 -1.370 3.634
C -0.509 0.296 -2.052
O 0.945 2.670 -0.558
H -2.434 -2.386 2.837
C -1.518 -2.351 -2.770
H -2.652 0.633 -1.901
H -0.870 0.651 1.190
C -0.353 0.283 2.079
C 0.550 -1.935 1.136
H -0.420 1.959 3.497
H -1.324 -3.244 -2.172
S 1.384 2.201 -1.839
H -1.949 -1.515 -1.008
H -0.028 -2.943 2.933
C 0.380 -0.927 -2.411
H -0.473 0.445 -0.970
C -1.344 -0.520 2.920
H 2.439 2.468 3.853
C -0.481 -2.673 1.976
H 1.774 4.361 -2.185

Structure: C[C@H]([C@H]1CNCO[C@@H]1CO[C@@H]1CCC[C@H]2C[C@H](O)C[C@H]21)S(N)(=O)=O

54
C16H30N2O5S
H 0.419 0.905 -2.568
H -3.155 2.972 2.004
H -0.051 -1.428 1.113
C 0.414 -0.570 1.612
C 1.072 -2.398 -2.845
H -2.041 -0.756 1.959
C 3.413 0.175 -0.361
C -1.892 0.683 3.522
H -2.870 1.463 -1.965
S -3.403 0.120 -0.293
C 3.963 -1.238 -0.519
C 0.450 -1.101 -3.404
H 1.534 1.193 -0.133
C -1.888 0.324 2.023
H 0.492 -0.820 2.671
C -3.068 0.949 1.270
C -0.513 0.625 1.397
H -3.982 0.691 1.813
H -2.079 2.766 0.620
N -2.382 0.800 -1.380
C 3.293 -1.938 -1.694
C -3.027 2.458 1.053
H 0.565 2.921 3.466
H 3.631 0.759 -1.259
H 3.689 -2.947 -1.827
H 0.289 -3.141 -2.686
C 1.911 0.165 -0.131
H 3.780 -1.798 0.400
H -1.353 -1.897 -3.409
H -3.845 2.770 0.406
H -1.388 -0.116 4.070
O -4.746 0.476 -0.638
C 0.088 1.967 3.263
H 5.043 -1.204 -0.668
H 0.147 -0.812 -0.849
H 0.694 1.163 3.690
H 0.635 -0.977 -4.471
C 1.170 -0.643 -1.189
H 1.553 -2.733 -0.731
C 1.775 -2.015 -1.523
C 1.050 0.017 -2.563
O 0.051 1.852 1.849
H 3.881 0.686 0.480
H -0.640 0.778 0.327
H 3.528 -1.393 -2.614
H -1.746 2.725 3.559
H 1.782 -2.826 -3.554
H -2.916 0.722 3.894
H 2.029 0.293 -2.957
N -1.211 1.925 3.870
O -3.015 -1.254 -0.170
O 1.741 -0.378 1.181
H -1.901 0.088 -1.931
O -0.967 -1.050 -3.176

Structure: C[C@H]([C@@H]1CNCO[C@H]1CO[C@H]1CCC[C@@H]2C[C@@H](O)C[C@@H]21)S(N)(=O)=O

55
C19H33NOS
O -0.694 -3.273 -2.688
H 0.811 2.519 -0.939
C -2.102 3.501 1.620
C 0.359 1.560 -0.645
H -2.542 4.491 1.484
C -2.122 -4.738 -1.382
H -1.307 1.024 0.598
H -0.506 4.206 2.876
C -2.676 -4.803 0.040
H 2.407 -1.015 -1.296
H 3.672 2.114 1.553
C 1.800 0.247 -2.914
S -1.471 -3.926 1.116
H -2.913 -4.831 -2.125
H -1.476 1.329 3.153
C 0.467 -2.444 -2.591
H -0.562 -0.762 -1.825
C 2.731 1.583 1.392
C 0.238 1.673 1.906
H 1.803 2.761 2.913
H -0.285 1.269 -1.476
H 0.908 0.743 -3.299
H 1.342 -3.062 -2.355
H 2.768 0.671 1.993
H 2.864 2.081 -0.697
C 0.111 -1.947 -0.145
H -1.396 -5.535 -1.550
H 0.489 0.617 2.029
C -0.465 -3.350 -0.282
H 0.337 -4.072 -0.453
C -0.528 1.796 0.582
H -3.635 -4.296 0.117
C -1.218 3.153 0.431
H -0.102 2.007 4.008
H 1.057 -1.967 0.398
H -2.135 -2.597 -1.371
H -1.795 3.163 -0.497
C 2.669 1.189 -0.079
H 2.592 0.992 -2.833
H 1.495 3.355 1.300
H -2.792 -5.824 0.392
C -0.669 2.064 3.076
N 1.408 0.563 -0.455
C -1.403 -3.411 -1.472
H -2.930 2.789 1.684
C 1.569 2.439 1.895
C 1.538 -0.400 -1.553
H 0.607 -2.032 -3.587
H -0.568 -1.320 0.432
H -1.922 3.679 3.769
H 2.118 -0.489 -3.652
C -1.292 3.445 2.910
H 3.476 0.481 -0.279
H -0.452 3.928 0.323
C 0.326 -1.338 -1.549

Structure: C[C@H]([C@H]1CO[C@H]2CCS[C@@H]2C1)N1CCC[C@H]2CCCC[C@H]2C1